**Calculated conformers of C#CC/C(CP(C)C)=N/O (gas phase, atoms numbered as in the SMILES, hydrogens last, from a machine-learned potential, ±0.1 kcal/mol)**

| conformer | shape | energy above the lowest (kcal/mol) |
| --- | --- | --- |
| 1 | C2-C3-C4-C5 -61°; C3-C4-C5-P6 -76°; C4-C5-P6-C7 -177°; C4-N9-O10-H22 177° | 0.00 |
| 2 | C2-C3-C4-C5 -56°; C3-C4-C5-P6 -91°; C4-C5-P6-C7 -50°; C4-N9-O10-H22 177° | 0.91 |